## Computed electron affinities of radicals (gas phase, 298.15 K, ±2 kJ/mol)

{"radical": "CC(C)c1cc([S])n[nH]1", "anion": "CC(C)c1cc([S-])n[nH]1", "electron_affinity_kj_per_mol": 201}
{"radical": "CC(C)C1=CC(S)=N[N]1", "anion": "CC(C)c1cc(S)n[n-]1", "electron_affinity_kj_per_mol": 265}
{"radical": "CCC1=N[N]C(c2ccccc2)=C1", "anion": "CCc1cc(-c2ccccc2)[n-]n1", "electron_affinity_kj_per_mol": 274}
{"radical": "CCC1=CC(Br)=N[N]1", "anion": "CCc1cc(Br)n[n-]1", "electron_affinity_kj_per_mol": 303}
{"radical": "CCC1=CC(C#N)=N[N]1", "anion": "CCc1cc(C#N)n[n-]1", "electron_affinity_kj_per_mol": 352}
{"radical": "CCC1=N[N]C(C(=O)OC)=C1", "anion": "CCc1cc(C(=O)OC)[n-]n1", "electron_affinity_kj_per_mol": 323}
{"radical": "CCC1=CC(C(C)(C)C)=N[N]1", "anion": "CCc1cc(C(C)(C)C)n[n-]1", "electron_affinity_kj_per_mol": 262}